**Calculated conformers of CC(=O)c1cccc(/N=C(\C=N/O)c2cccnc2)c1Br (isolated molecules, atoms numbered as in the SMILES, hydrogens last, ±0.4 kJ/mol)**

{"conformer": "1", "shape": "C1-C2-C4-C5 -136°; C7-C8-N9-C10 65°; N9-C10-C11-N12 -112°; C11-N12-O13-H29 -178°; N9-C10-C14-C15 4°", "energy_above_the_lowest_kj_per_mol": 0.00}
{"conformer": "2", "shape": "C1-C2-C4-C5 -116°; C7-C8-N9-C10 -66°; N9-C10-C11-N12 112°; C11-N12-O13-H29 177°; N9-C10-C14-C15 -4°", "energy_above_the_lowest_kj_per_mol": 0.36}
{"conformer": "3", "shape": "C1-C2-C4-C5 135°; C7-C8-N9-C10 73°; N9-C10-C11-N12 -111°; C11-N12-O13-H29 -179°; N9-C10-C14-C15 -178°", "energy_above_the_lowest_kj_per_mol": 1.97}
{"conformer": "4", "shape": "C1-C2-C4-C5 68°; C7-C8-N9-C10 68°; N9-C10-C11-N12 -110°; C11-N12-O13-H29 -177°; N9-C10-C14-C15 0°", "energy_above_the_lowest_kj_per_mol": 3.20}
{"conformer": "5", "shape": "C1-C2-C4-C5 134°; C7-C8-N9-C10 -93°; N9-C10-C11-N12 101°; C11-N12-O13-H29 -180°; N9-C10-C14-C15 -173°", "energy_above_the_lowest_kj_per_mol": 4.04}